**Tautomeric equilibria, computed (gas phase, 298.15 K, ±0.5 to 0.9 kcal/mol)**

tautomer A	tautomer B	ΔH (A to B) (kcal/mol)	ΔG (A to B) (kcal/mol)
CS(=O)(=O)OC1CCCC(C(=O)O)C1	CS(=O)(=O)OC1CCCC(=C(O)O)C1	20.6	21.1
NC(=O)CC=CCC(=O)O	N=C(O)CC=CC=C(O)O	32.9	32.6
NC(=O)CC=CCC(=O)O	N=C(O)CC=CCC(=O)O	13.1	12.8
NC(=O)CC=CCC(=O)O	NC(O)=CC=CC=C(O)O	40.8	39.9
NC(=O)CC=CCC(=O)O	NC(=O)CC=CC=C(O)O	18.6	19.4
CC(C)(C)C1CCC(C(=O)O)C1	CC(C)(C)C1CCC(=C(O)O)C1	24.5	23.5
O=C(NC1OOC2CCCCC21)c1cc2c(nn1)CCCC2	OC(NC1OOC2CCCCC21)=c1cc2c(nn1)=CCCC2	36.8	37.1
O=C(NC1OOC2CCCCC21)c1cc2c(nn1)CCCC2	O=C(NC1OOC2CCCCC21)C1=CC2=C(C=CCC2)NN1	33.0	32.3
O=C(NC1OOC2CCCCC21)c1cc2c(nn1)CCCC2	OC(=NC1OOC2CCCCC21)C1=NNC2=CCCCC2=C1	26.3	26.1
O=C(NC1OOC2CCCCC21)c1cc2c(nn1)CCCC2	OC(NC1OOC2CCCCC21)=C1C=C2CCC=CC2=NN1	41.2	40.9